Calculated electron affinities of radicals (gas phase, 298.15 K, from a machine-learned potential, ±1.9 kJ/mol)

radical: anion | electron affinity (kJ/mol)
- CC[N]CC: CC[N-]CC | 72.8
- N#CCC(N)CC[NH]: N#CCC(N)CC[NH-] | 140.8
- N#C[CH]C(N)CCN: N#C[CH-]C(N)CCN | 153.9
- N#CCC([NH])CCN: N#CCC([NH-])CCN | 157.8
- N#CC=CC=C[S]: N#CC=CC=C[S-] | 287.1